**Enthalpies of isomers (calculated, isolated molecules, 298.15 K, from a machine-learned potential, ±1 kJ/mol)**

C10H8F3NO4

| isomer | relative enthalpy (kJ/mol) |
| --- | --- |
| O=C(COC(F)(F)F)O/N=C/Oc1ccccc1 | 0 |
| O=C(COC(F)(F)F)O/N=C\Oc1ccccc1 | 1 |

C3H6BBrO2

| isomer | relative enthalpy (kJ/mol) |
| --- | --- |
| C/C(Br)=C/B(O)O | 0 |
| OB(O)/C=C/CBr | 19 |
| OB(O)[C@@H]1C[C@H]1Br | 51 |
| O=C(O)CBCBr | 249 |
| COC(=O)BCBr | 345 |

C10H11BrO

| isomer | relative enthalpy (kJ/mol) |
| --- | --- |
| Cc1ccc(/C=C(\O)CBr)cc1 | 0 |
| Cc1ccc(/C=C(/O)CBr)cc1 | 7 |

C12H13NO3

| isomer | relative enthalpy (kJ/mol) |
| --- | --- |
| C=C(C)C/C(O)=C/c1ccc([N+](=O)[O-])cc1 | 0 |
| C=C(C)C/C(O)=C\c1ccc([N+](=O)[O-])cc1 | 11 |

C6H11NSi

| isomer | relative enthalpy (kJ/mol) |
| --- | --- |
| C#CCN(C)/C=C/[SiH3] | 0 |
| C#CCN(C)/C=C\[SiH3] | 17 |

C11H12N2O2

| isomer | relative enthalpy (kJ/mol) |
| --- | --- |
| C=C(C)/C=N/OC(=O)Cc1ccncc1 | 0 |
| C=C(C)/C=N\OC(=O)Cc1ccncc1 | 18 |

C6H7F3O3

| isomer | relative enthalpy (kJ/mol) |
| --- | --- |
| C=C[C@@H](O/C=C\O)OC(F)(F)F | 0 |
| C=C[C@@H](O/C=C/O)OC(F)(F)F | 17 |

C7H11FO3S

| isomer | relative enthalpy (kJ/mol) |
| --- | --- |
| C=CO[C@@H](/C=C/CF)S(C)(=O)=O | 0 |
| C=CO[C@@H](/C=C\CF)S(C)(=O)=O | 8 |